Heats of reaction, calculated (isolated molecules, 298.15 K, ±0.03 eV):

reaction: heat of reaction (eV), Gibbs energy of reaction (eV), log10 K
OB(O)CCC(Br)C(F)(F)F + Cl → OB(O)CCC(Cl)C(F)(F)F + Br: 0.080, 0.074, -1.2
OB(O)CCC(Br)C(F)(F)F + C → CCCB(O)O + FC(F)(F)CBr: 0.306, 0.176, -3.0
COC(=O)CC(=O)ON=COc1ccccc1 + O[N+](=O)[O-] → COC(=O)CC(=O)ON=COc1ccc([N+](=O)[O-])cc1 + O: -1.248, -1.190, 20.1
COC(=O)CC(=O)ON=COc1ccccc1 + C → CCC(=O)ON=COc1ccccc1 + COC=O: 0.334, 0.207, -3.5